## Bond lengths and angles of O=C(O)[C@H]1C=C[C@H](B(O)O)C=C1 (computed, gas phase, atoms numbered as in the SMILES, hydrogens last)

bond: length (Å)
O1=C2: 1.201
C2-O3: 1.350
C2-C4: 1.517
C4-C5: 1.508
C5=C6: 1.333
C6-C7: 1.503
C7-B8: 1.592
B8-O9: 1.359
B8-O10: 1.362
C7-C11: 1.497
C11=C12: 1.334
C12-C4: 1.501

angle: value (degrees)
O1-C2-O3: 122.7
O1-C2-C4: 126.1
O3-C2-C4: 111.2
C2-C4-C5: 110.4
C2-C4-C12: 110.4
C5-C4-C12: 112.4
C4-C5-C6: 122.8
C5-C6-C7: 123.8
C6-C7-B8: 106.8
C6-C7-C11: 111.5
B8-C7-C11: 111.8
C7-B8-O9: 118.5
C7-B8-O10: 122.3
O9-B8-O10: 119.1